## Geometry and vibrations of C(=C\C1CCC1)/c1cccc(-c2ccccc2)c1, C18H18 (calculated, isolated molecules, Å, at the energy minimum)

Harmonic vibrations (cm^-1): 16, 42, 44, 68, 94, 98, 116, 165, 246, 253, 267, 302, 324, 374, 385, 413, 466, 500, 527, 576, 611, 624, 631, 658, 708, 711, 735, 768, 783, 805, 808, 854, 860, 907, 911, 917, 924, 938, 939, 951, 989, 989, 993, 995, 1005, 1013, 1018, 1038, 1046, 1072, 1101, 1108, 1112, 1173, 1180, 1188, 1201, 1204, 1215, 1233, 1256, 1257, 1266, 1283, 1287, 1300, 1319, 1325, 1332, 1348, 1358, 1396, 1456, 1481, 1488, 1491, 1514, 1517, 1539, 1619, 1631, 1648, 1655, 1702, 3054, 3055, 3061, 3069, 3116, 3120, 3129, 3134, 3138, 3175, 3177, 3180, 3184, 3186, 3191, 3197, 3202, 3208
Zero-point energy: 802.9 kJ/mol
Entropy at 298.15 K (vibrations below 60 cm^-1 counted as 60): 528.4 J/(mol K)
Rotational constants (GHz): 0.690, 0.182, 0.150

36
C(=C\C1CCC1)/c1cccc(-c2ccccc2)c1 C18H18
H 2.5795 4.3688 0.4953
H -3.6866 0.7242 1.8056
C 0.3965 -1.6243 0.1703
H 1.6986 2.1062 0.9150
C 2.3815 2.2736 0.0930
C 2.2439 -0.1640 -0.4542
H -6.0382 0.4224 1.0064
H -5.9896 -1.2782 1.5040
C -5.3983 -0.4493 1.1180
C 3.6789 1.4270 -1.7429
C 0.9137 -0.3505 -0.0844
H 3.2331 -3.4108 -0.3901
H -3.5013 -2.2704 1.2217
H -4.0616 -0.5738 2.9567
C 4.1826 2.7010 -1.9755
H -4.2730 -0.0290 -0.7092
C 1.2523 -2.7226 0.0582
H 4.1181 -1.1492 -0.8300
H 4.8774 2.8627 -2.7875
C 2.5808 -2.5523 -0.3131
H -1.2345 -2.8510 0.8988
H 3.9735 0.6071 -2.3839
H -4.9230 -1.6804 -0.7372
H 0.2698 0.5148 -0.0010
C -1.0042 -1.8494 0.5476
C -2.0011 -0.9580 0.4837
C 2.7721 1.1950 -0.7053
H 4.1809 4.7568 -1.3523
H -1.8075 0.0450 0.1132
C -3.4012 -1.2360 0.8877
H 0.8696 -3.7145 0.2605
C -4.5496 -0.8864 -0.0945
C 3.7878 3.7663 -1.1734
C 2.8850 3.5479 -0.1384
C -4.0829 -0.2866 1.9080
C 3.0770 -1.2824 -0.5705